## Computed effects of one substituent (isolated molecules, 298.15 K, machine-learned potential, ±0.02 eV)

### Bond dissociation enthalpy

substituent    molecule                    product                             bond dissociation enthalpy (eV)
H              COC(=O)c1cccc(F)c1          COC(=O)c1[c]c(F)ccc1 + [H]          5.042
hydroxymethyl  O=C(OCCO)c1cccc(F)c1        O=C(OCCO)c1[c]c(F)ccc1 + [H]        5.035
ethynyl        C#CCOC(=O)c1cccc(F)c1       C#CCOC(=O)c1[c]c(F)ccc1 + [H]       5.054
acetoxy        CC(=O)OCOC(=O)c1cccc(F)c1   CC(=O)OCOC(=O)c1[c]c(F)ccc1 + [H]   5.061
cyclopropyl    O=C(OCC1CC1)c1cccc(F)c1     O=C(OCC1CC1)c1[c]c(F)ccc1 + [H]     5.042
dimethylamino  CN(C)COC(=O)c1cccc(F)c1     CN(C)COC(=O)c1[c]c(F)ccc1 + [H]     5.042
phenyl         O=C(OCc1ccccc1)c1cccc(F)c1  O=C(OCc1ccccc1)c1[c]c(F)ccc1 + [H]  5.042
mercapto       O=C(OCS)c1cccc(F)c1         O=C(OCS)c1[c]c(F)ccc1 + [H]         5.048

substituent    molecule                     product                              bond dissociation enthalpy (eV)
acetoxy        CC(=O)OC(C#N)NC(=O)c1ccccc1  CC(=O)OC(C#N)NC(=O)c1[c]cccc1 + [H]  4.823
acetyl         CC(=O)C(C#N)NC(=O)c1ccccc1   CC(=O)C(C#N)NC(=O)c1[c]cccc1 + [H]   4.827
aminomethyl    N#CC(CN)NC(=O)c1ccccc1       N#CC(CN)NC(=O)c1[c]cccc1 + [H]       4.867
amino          N#CC(N)NC(=O)c1ccccc1        N#CC(N)NC(=O)c1[c]cccc1 + [H]        4.815
ethynyl        C#CC(C#N)NC(=O)c1ccccc1      C#CC(C#N)NC(=O)c1[c]cccc1 + [H]      4.809
vinyl          C=CC(C#N)NC(=O)c1ccccc1      C=CC(C#N)NC(=O)c1[c]cccc1 + [H]      4.809
carboxy        N#CC(NC(=O)c1ccccc1)C(=O)O   N#CC(NC(=O)c1[c]cccc1)C(=O)O + [H]   4.830
hydroxymethyl  N#CC(CO)NC(=O)c1ccccc1       N#CC(CO)NC(=O)c1[c]cccc1 + [H]       4.811

### Proton affinity

substituent    molecule                product                     proton affinity (eV)
tert-butyl     CC(C)(C)c1nc(CO)c[nH]1  CC(C)(C)c1[nH]cc(CO)[nH+]1  10.263
amino          Nc1nc(CO)c[nH]1         Nc1[nH]cc(CO)[nH+]1         10.125
ethynyl        C#Cc1nc(CO)c[nH]1       C#Cc1[nH]cc(CO)[nH+]1       9.927
dimethylamino  CN(C)c1nc(CO)c[nH]1     CN(C)c1[nH]cc(CO)[nH+]1     10.355
isopropyl      CC(C)c1nc(CO)c[nH]1     CC(C)c1[nH]cc(CO)[nH+]1     10.220
acetoxy        CC(=O)Oc1nc(CO)c[nH]1   CC(=O)Oc1[nH]cc(CO)[nH+]1   9.978
cyano          N#Cc1nc(CO)c[nH]1       N#Cc1[nH]cc(CO)[nH+]1       9.344
carboxy        O=C(O)c1nc(CO)c[nH]1    O=C(O)c1[nH]cc(CO)[nH+]1    9.673